# Conformers of CC[C@H](c1ccccc1)[C@@H]1CO1 (calculated, gas phase, atoms numbered as in the SMILES, hydrogens last, from a machine-learned potential, ±0.4 kJ/mol)

conformer	shape	ΔE (kJ/mol)
1	C1-C2-C3-C4 -60°; C2-C3-C4-C5 -54°; C2-C3-C10-C11 144°	0.0
2	C1-C2-C3-C4 -68°; C2-C3-C4-C5 118°; C2-C3-C10-C11 22°	2.5
3	C1-C2-C3-C4 -170°; C2-C3-C4-C5 128°; C2-C3-C10-C11 140°	3.4
4	C1-C2-C3-C4 -59°; C2-C3-C4-C5 -50°; C2-C3-C10-C11 -90°	3.5
5	C1-C2-C3-C4 -170°; C2-C3-C4-C5 138°; C2-C3-C10-C11 -94°	5.9